## Geometry, computed (isolated molecules, Å, at the energy minimum)

40
C12H20F3NO4
H 1.537 -1.562 2.599
F 2.574 2.003 -2.320
H -1.783 0.487 -2.056
H -2.241 -1.208 -1.926
F 0.762 2.718 -3.220
C 1.297 1.691 -2.574
C 0.082 0.653 0.683
H 0.873 2.191 3.014
N 0.859 1.796 1.164
H 0.934 -2.880 0.367
C -4.303 0.152 0.998
O 0.235 -0.435 1.571
H -1.750 1.133 1.626
C -1.667 -0.414 -1.450
C 1.999 -2.677 0.274
C 2.338 -1.226 0.617
O -3.577 0.220 -0.209
C -1.411 0.952 0.609
H 2.311 -2.934 -0.738
H -2.154 -1.068 0.532
F 1.322 0.646 -3.409
H -5.337 0.382 0.758
O 0.577 1.484 -1.469
H -1.554 1.869 0.034
H 0.773 2.532 0.473
H 2.500 -0.615 -1.456
C 0.675 0.240 -0.690
H 3.405 -1.191 0.849
H 2.514 -3.345 0.964
C 2.127 -0.205 -0.516
H 0.208 -1.063 -2.324
H 2.094 0.096 2.305
O 0.219 2.334 2.327
C -0.204 -0.820 -1.347
C -2.217 -0.149 -0.066
H 2.719 0.678 -0.281
H -3.945 0.871 1.737
C 1.593 -0.764 1.861
H -0.135 -1.718 -0.740
H -4.249 -0.852 1.430

Structure: CO[C@H]1CC[C@]2(OC(F)(F)F)C[C@H](C)CO[C@]2(NO)C1

40
C12H20F3NO4
H -1.758 -0.952 1.937
O -0.157 -2.999 2.204
C 0.385 0.132 -0.559
O -0.245 -0.828 -1.464
H -1.504 3.850 -2.679
C -1.011 -1.079 1.157
H 1.058 2.158 -0.561
H 2.279 -2.163 1.199
H -1.984 1.483 2.053
H 1.992 0.259 0.813
H -1.426 -1.726 0.388
H 0.917 -2.903 3.972
N -0.154 1.146 1.586
C 0.302 -1.208 -2.617
C 0.752 -3.568 3.118
C -0.692 0.274 0.547
F -0.416 -2.215 -3.089
F 0.304 -0.247 -3.557
H 1.290 1.353 -2.090
C 0.236 -1.716 1.750
O -1.162 1.391 2.559
C 1.366 -1.803 0.724
C -1.757 2.059 -0.629
C 0.586 1.465 -1.265
H 2.429 -0.546 -0.686
H -1.129 1.388 -2.538
H 1.717 -3.792 2.656
H 0.135 3.426 -3.168
H 1.079 -2.539 -0.029
C -0.740 2.042 -1.758
C -0.558 3.440 -2.328
H 0.062 2.057 1.194
O -1.904 0.795 0.014
H -0.156 4.119 -1.573
C 1.647 -0.455 0.065
H 0.311 -4.496 3.469
H 0.567 -1.116 2.605
H -1.489 2.834 0.103
F 1.571 -1.623 -2.515
H -2.747 2.303 -1.009

Structure: CO[C@H]1CC[C@]2(OC(F)(F)F)C[C@H](C)CO[C@@]2(NO)C1

42
C15H19N5O3
C 0.699 0.307 0.217
C 1.847 1.404 -1.618
H 1.463 -1.086 1.655
H -4.694 -2.251 0.414
O -3.570 0.687 -0.580
C 0.983 1.696 -0.400
H -0.055 -1.275 -1.112
H 1.517 2.345 0.292
O -1.968 0.313 -1.988
H 2.614 0.189 1.236
H 1.938 -0.410 -2.835
C 0.853 -0.700 -0.943
N -4.572 -4.231 1.187
H 1.561 1.724 2.735
H -1.557 -4.298 2.303
H -2.122 2.098 0.601
H 5.103 1.079 -1.683
N -2.411 0.788 -0.954
C 0.976 0.820 2.563
H -0.575 2.240 -1.831
N -3.531 -4.908 1.812
C -4.147 -3.037 0.905
H 4.086 2.002 -2.811
C -2.523 -4.092 1.880
C -0.697 0.483 0.858
H 1.644 -1.405 -0.689
H -0.446 3.348 -0.473
O 3.168 1.212 -1.132
C 1.565 -0.022 1.431
H 3.994 0.229 -2.773
C -1.430 -0.765 1.066
H -1.084 1.066 2.795
C 4.128 1.123 -2.161
C -1.467 1.501 -0.023
C 1.245 0.119 -2.183
H 1.845 2.228 -2.342
C -0.390 2.301 -0.760
C -2.075 -1.774 1.199
N -2.845 -2.878 1.321
H 0.362 0.361 -2.771
N -0.370 1.202 2.094
H 0.937 0.265 3.500

Structure: CO[C@H]1CC[C@]23CCN[C@@]2(C#Cn2cnnc2)[C@H]([N+](=O)[O-])C[C@H]13

36
C12H21NOS
C -0.171 2.879 3.484
C 0.399 1.675 0.720
C -0.285 1.109 -0.534
H -0.708 -0.920 2.630
H 0.402 1.151 -1.375
C -2.083 -0.345 -2.547
H 1.462 1.436 0.708
H -0.207 -2.418 -3.016
H -1.134 1.741 -0.801
H 0.102 3.626 2.735
H -1.748 -0.249 0.225
S -0.766 -0.204 -3.813
N 1.512 -1.120 0.182
H -2.919 -0.938 -2.908
H 2.001 -1.677 -3.107
H -2.445 0.616 -2.191
H -1.616 -2.041 -1.237
O 0.334 1.602 3.172
H -0.268 -2.129 0.717
C 0.124 -1.101 0.638
H 1.010 -0.581 2.544
H 2.865 -2.146 -0.983
H 0.298 2.760 0.736
H 0.261 3.167 4.438
C 0.061 -0.441 2.024
C -0.795 -0.326 -0.316
H -1.262 2.858 3.577
C 1.793 -1.951 -0.983
C -0.051 -1.411 -2.624
H 1.695 -0.203 -2.204
C -0.204 1.063 1.974
C -1.156 -1.110 -1.576
C 1.418 -1.253 -2.286
H 1.285 -2.928 -0.928
H -1.288 1.248 1.973
H 2.085 -1.438 0.952

Structure: CO[C@H]1CC[C@H]2[C@H]3CS[C@H]3CCN[C@H]2C1